Tautomers, calculated (isolated molecules, 298.15 K, machine-learned potential, ±1.5 kJ/mol)

tautomer A: tautomer B | ΔH (A to B) (kJ/mol) | ΔG (A to B) (kJ/mol) | B at equilibrium (%)
- C=CCSC[N+](=O)[O-]: C=CCSC=[N+]([O-])O | 47.3 | 47.0 | <1